Reaction enthalpies from bond strengths (calculated, isolated molecules, 298.15 K, bond dissociation enthalpies in kcal/mol, ±0.5 kcal/mol)

C=CC(O)C1CC1 + O → C=CO + OCC1CC1
Broken: C-C in C=CC(O)C1CC1 95.9, O-H in O 118.6
Formed: C-O in C=CO 109.7, C-H in OCC1CC1 94.2
ΔH = 214.5 - 203.9 = 10.6 kcal/mol

C=CC(O)C=O + S → C=CS + O=CCO
Broken: C-C in C=CC(O)C=O 80.6, S-H in S 90.9
Formed: C-S in C=CS 86.2, C-H in O=CCO 79.5
ΔH = 171.5 - 165.7 = 5.8 kcal/mol

C=CC(O)CC(C)=O + O → C=CC(O)CC(=O)O + C
Broken: C-C in C=CC(O)CC(C)=O 85.8, O-H in O 118.6
Formed: C-O in C=CC(O)CC(=O)O 109.9, C-H in C 104.7
ΔH = 204.4 - 214.6 = -10.2 kcal/mol